## Calculated enthalpies of isomers of C11H16O2 (isolated molecules, 298.15 K, from a machine-learned potential, ±0.2 kcal/mol)

| isomer | ΔH relative to the lowest isomer listed (kcal/mol) |
| --- | --- |
| CC(C)(C)CO/C=C\c1ccco1 | 0.3 |
| CC(C)(C)CO/C=C/c1ccco1 | 0.0 |